# Bond lengths and angles of C[S@@](=O)/C=C(/O)CCc1ccccc1, calculated (isolated molecules, atoms numbered as in the SMILES, hydrogens last)

bond: length (Å)
- C1-S2: 1.796
- S2=O3: 1.483
- S2-C4: 1.759
- C4=C5: 1.339
- C5-O6: 1.361
- C5-C7: 1.491
- C7-C8: 1.538
- C8-C9: 1.504
- C9:C10: 1.396
- C10:C11: 1.390
- C11:C12: 1.392
- C12:C13: 1.390
- C13:C14: 1.392
- C14:C9: 1.394

angle: value (degrees)
- C1-S2-O3: 106.0
- C1-S2-C4: 96.1
- O3-S2-C4: 107.5
- S2-C4-C5: 122.7
- C4-C5-O6: 122.3
- C4-C5-C7: 126.8
- O6-C5-C7: 110.8
- C5-C7-C8: 111.9
- C7-C8-C9: 112.6
- C8-C9-C10: 120.4
- C8-C9-C14: 121.1
- C10-C9-C14: 118.5
- C9-C10-C11: 120.9
- C10-C11-C12: 120.1